Computed interaction energies (isolated molecules, molecules kept rigid in the shapes that they have in contact, zero with the same shapes far apart, from a machine-learned potential, ±0.4 kJ/mol)

O (water) and Cc1ccccc1 (toluene), O···C

distance (Å),energy (kJ/mol)
3.05,-8.6
3.25,-14.2
3.45,-15.5
3.65,-14.7
3.85,-13.0
4.15,-10.3
4.45,-8.0
4.95,-5.2
5.45,-3.5
6.45,-1.6
7.45,-0.9
9.45,-0.3

c1ccsc1 (thiophene) and OO (hydrogen peroxide), S···O

distance (Å),energy (kJ/mol)
3.29,-10.4
3.49,-17.1
3.69,-18.7
3.89,-17.7
4.09,-15.7
4.39,-12.2
4.69,-9.2
5.19,-5.6
5.69,-3.5
6.69,-1.5
7.69,-0.7
9.69,-0.3

N=C(O)CCl and CBr (bromomethane), H···Br

distance (Å),energy (kJ/mol)
2.06,-9.2
2.26,-23.5
2.46,-26.6
2.66,-24.9
2.86,-21.5
3.16,-16.2
3.46,-11.9
3.96,-7.0
4.46,-4.3
5.46,-1.8
6.46,-0.9
8.46,-0.3

O=c1cc[nH]c(=O)[nH]1 (uracil) and NC(N)=O (urea), H···O

distance (Å),energy (kJ/mol)
1.33,-26.2
1.53,-71.2
1.73,-80.7
1.93,-75.7
2.13,-65.9
2.43,-50.5
2.73,-37.9
3.23,-23.8
3.73,-15.7
4.73,-7.8
5.73,-4.5
7.73,-2.0